**Bonds broken and formed, calculated (gas phase, 298.15 K, bond dissociation enthalpies in kcal/mol, machine-learned potential, ±0.4 kcal/mol)**

O=C(CO)CF + C -> CCF + O=CCO; broken C-C in O=C(CO)CF 85.4, C-H in C 104.7; formed C-C in CCF 92.8, C-H in O=CCO 91.5; ΔH 190.1 - 184.3 = 5.8 kcal/mol

O=C(CO)C[SiH3] + C -> CCO + O=CC[SiH3]; broken C-C in O=C(CO)C[SiH3] 82.5, C-H in C 104.7; formed C-C in CCO 87.0, C-H in O=CC[SiH3] 88.8; ΔH 187.2 - 175.8 = 11.4 kcal/mol